Computed conformers (isolated molecules, atoms numbered as in the SMILES, hydrogens last, from a machine-learned potential, ±0.1 kcal/mol)

COC(=O)[C@H]1CCC[C@@H]2CCOC[C@H]21

conformer: shape | relative energy (kcal/mol)
1: C1-O2-C3-O4 -2°; O2-C3-C5-C6 139° | 0.00
2: C1-O2-C3-O4 2°; O2-C3-C5-C6 -54° | 1.06
3: C1-O2-C3-O4 1°; O2-C3-C5-C6 92° | 1.47
4: C1-O2-C3-O4 0°; O2-C3-C5-C6 116° | 1.55
5: C1-O2-C3-O4 1°; O2-C3-C5-C6 -77° | 2.55

COC(=O)[C@H]1CCC[C@H]2COC[C@@H]21

1: C1-O2-C3-O4 1°; O2-C3-C5-C6 74°; C3 on C5 equatorial; C10 on C9 equatorial; C12 on C13 equatorial | 0.00
2: C1-O2-C3-O4 -1°; O2-C3-C5-C6 156°; C3 on C5 equatorial; C10 on C9 equatorial; C12 on C13 equatorial | 0.07
3: C1-O2-C3-O4 1°; O2-C3-C5-C6 -51°; C3 on C5 equatorial; C10 on C9 equatorial; C12 on C13 equatorial | 0.81
4: C1-O2-C3-O4 1°; O2-C3-C5-C6 -150°; C3 on C5 equatorial; C10 on C9 equatorial; C12 on C13 equatorial | 1.15

COC(=O)[C@H]1CCC[C@@H]2COC[C@@H]21

1: C1-O2-C3-O4 1°; O2-C3-C5-C6 73°; C3 on C5 equatorial; C10 on C9 axial; C12 on C13 equatorial | 0.00
2: C1-O2-C3-O4 0°; O2-C3-C5-C6 -63°; C3 on C5 equatorial; C10 on C9 axial; C12 on C13 equatorial | 1.17
3: C1-O2-C3-O4 0°; O2-C3-C5-C6 -97°; C3 on C5 equatorial; C10 on C9 axial; C12 on C13 equatorial | 1.25
4: C1-O2-C3-O4 0°; O2-C3-C5-C6 68° | 2.74
5: C1-O2-C3-O4 1°; O2-C3-C5-C6 -138° | 3.94

COC(=O)[C@H]1CCC[C@H]2COC[C@@]21COC=O

1: C1-O2-C3-O4 -4°; O2-C3-C5-C6 172°; C12-C13-C14-O15 -68°; C13-C14-O15-C16 -170°; C14-O15-C16-O17 -2°; C3 on C5 equatorial; C10 on C9 equatorial; C12 on C13 equatorial; C14 on C13 axial | 0.00
2: C1-O2-C3-O4 3°; O2-C3-C5-C6 -12°; C12-C13-C14-O15 -67°; C13-C14-O15-C16 -170°; C14-O15-C16-O17 0°; C3 on C5 equatorial; C10 on C9 equatorial; C12 on C13 equatorial; C14 on C13 axial | 1.17
3: C1-O2-C3-O4 -3°; O2-C3-C5-C6 180°; C12-C13-C14-O15 -78°; C13-C14-O15-C16 113°; C14-O15-C16-O17 0°; C3 on C5 equatorial; C10 on C9 equatorial; C12 on C13 equatorial; C14 on C13 axial | 1.74
4: C1-O2-C3-O4 -1°; O2-C3-C5-C6 169°; C12-C13-C14-O15 170°; C13-C14-O15-C16 172°; C14-O15-C16-O17 1°; C3 on C5 equatorial; C10 on C9 equatorial; C12 on C13 equatorial; C14 on C13 axial | 2.59

COC(=O)[C@H]1CCC[C@@H]2COC[C@@]21COC=O

1: C1-O2-C3-O4 -4°; O2-C3-C5-C6 153°; C12-C13-C14-O15 -52°; C13-C14-O15-C16 -170°; C14-O15-C16-O17 -2°; C3 on C5 equatorial; C10 on C9 axial; C12 on C13 equatorial; C14 on C13 axial | 0.00
2: C1-O2-C3-O4 1°; O2-C3-C5-C6 88°; C12-C13-C14-O15 -75°; C13-C14-O15-C16 -179°; C14-O15-C16-O17 0°; C3 on C5 axial; C10 on C9 equatorial; C12 on C13 axial; C14 on C13 equatorial | 0.17
3: C1-O2-C3-O4 2°; O2-C3-C5-C6 -29°; C12-C13-C14-O15 174°; C13-C14-O15-C16 145°; C14-O15-C16-O17 2°; C3 on C5 equatorial; C10 on C9 axial; C12 on C13 equatorial; C14 on C13 axial | 0.87
4: C1-O2-C3-O4 4°; O2-C3-C5-C6 -79°; C12-C13-C14-O15 -74°; C13-C14-O15-C16 -134°; C14-O15-C16-O17 -2°; C3 on C5 axial; C10 on C9 equatorial; C12 on C13 axial; C14 on C13 equatorial | 1.21
5: C1-O2-C3-O4 -1°; O2-C3-C5-C6 48°; C12-C13-C14-O15 60°; C13-C14-O15-C16 172°; C14-O15-C16-O17 -1°; C3 on C5 equatorial; C10 on C9 axial; C12 on C13 equatorial; C14 on C13 axial | 1.52

COC(=O)[C@H]1CCC[C@H]2CSC[C@H]2C1

1: C1-O2-C3-O4 1°; O2-C3-C5-C6 78° | 0.00
2: C1-O2-C3-O4 1°; O2-C3-C5-C6 88° | 0.28
3: C1-O2-C3-O4 -1°; O2-C3-C5-C6 160° | 0.37
4: C1-O2-C3-O4 0°; O2-C3-C5-C6 -73° | 0.67
5: C1-O2-C3-O4 0°; O2-C3-C5-C6 -62° | 0.76